**Computed acidities of FC(F)(F)OC=CC=CS (isolated molecules, 298.15 K, machine-learned potential, ±0.02 eV)**

ion formed,atom,deprotonation enthalpy (eV)
FC(F)(F)OC=CC=C[S-],S,14.433